Relaxed molecules: calculated positions (Å); atoms in no particular order

atom x y z
H1 4.272 0.415 0.165
C2 -0.571 0.595 2.802
H3 1.388 -2.098 0.846
H4 0.511 -2.605 3.108
C5 -0.081 0.873 1.531
C6 0.840 -1.342 1.393
H7 -1.135 -1.239 -0.937
C8 2.571 0.796 -0.491
C9 -2.803 0.405 -3.324
C10 -1.443 -0.516 -1.675
H11 -3.260 -1.510 -2.461
H12 1.259 -0.732 -1.108
Cl13 -0.966 -1.014 4.932
C14 0.355 -1.634 2.662
H15 -3.589 0.560 -4.044
C16 0.627 -0.091 0.822
H17 -1.127 1.336 3.357
C18 1.167 0.218 -0.563
N19 0.349 1.160 -1.282
O20 3.406 -0.012 0.175
C21 -2.605 -0.653 -2.494
H22 -0.264 1.836 1.075
C23 -0.783 0.661 -1.910
O24 2.908 1.836 -0.992
H25 0.899 1.815 -1.820
C26 -0.347 -0.658 3.355
S27 -1.579 1.601 -3.122

Bonds of each atom but hydrogen, with their lengths:
C2: C5 1.390, H17 1.080, C26 1.388
C5: C2 1.390, C16 1.390, H22 1.081
C6: H3 1.082, C14 1.390, C16 1.392
C8: C18 1.520, O20 1.339, O24 1.203
C9: H15 1.077, C21 1.359, S27 1.723
C10: H7 1.078, C21 1.428, C23 1.370
Cl13: C26 1.731
C14: H4 1.080, C6 1.390, C26 1.388
C16: C5 1.390, C6 1.392, C18 1.518
C18: C8 1.520, H12 1.099, C16 1.518, N19 1.440
N19: C18 1.440, C23 1.387, H25 1.010
O20: H1 0.966, C8 1.339
C21: C9 1.359, C10 1.428, H11 1.079
C23: C10 1.370, N19 1.387, S27 1.728
O24: C8 1.203
C26: C2 1.388, Cl13 1.731, C14 1.388
S27: C9 1.723, C23 1.728

Double bond: C8=O24
Aromatic bonds: C2:C5, C2:C26, C5:C16, C6:C14, C6:C16, C9:C21, C9:S27, C10:C21, C10:C23, C14:C26, C23:S27

C18 [C@H]: H12, N19, C16 anticlockwise seen from C8

SMILES: O=C(O)[C@H](Nc1cccs1)c1ccc(Cl)cc1

Atoms in the order of the SMILES: O24, C8, O20, C18, N19, C23, C10, C21, C9, S27, C16, C6, C14, C26, Cl13, C2, C5

atom x y z
H1 -0.532 -4.633 -0.113
H2 0.695 4.244 -0.622
B3 0.022 -2.805 0.161
O4 0.429 1.679 -0.233
O5 -1.225 -2.458 0.572
C6 1.250 -1.831 0.067
O7 -0.781 0.223 1.114
H8 -1.128 4.550 -0.837
C9 0.001 0.355 -0.061
H10 -1.277 -1.546 0.889
C11 1.242 -0.495 -0.044
H12 2.162 0.067 -0.148
O13 0.258 -4.096 -0.204
H14 -0.679 0.071 -0.867
H15 2.228 -2.300 0.042
H16 -1.578 2.170 -0.470
C17 -0.316 3.868 -0.652
H18 -0.197 0.356 1.868
C19 -0.577 2.581 -0.463

Bonds of each atom but hydrogen, with their lengths:
B3: O5 1.358, C6 1.570, O13 1.362
O4: C9 1.402, C19 1.371
O5: B3 1.358, H10 0.967
C6: B3 1.570, C11 1.341, H15 1.085
O7: C9 1.418, H18 0.963
C9: O4 1.402, O7 1.418, C11 1.504, H14 1.092
C11: C6 1.341, C9 1.504, H12 1.083
O13: H1 0.960, B3 1.362
C17: H2 1.079, H8 1.076, C19 1.327
C19: O4 1.371, H16 1.082, C17 1.327

Double bonds: C6=C11, C17=C19

C9 [C@H]: H14, O7, C11 anticlockwise seen from O4
C11=C6 Z: C9 and B3 on the same side

SMILES: C=CO[C@H](O)/C=C\B(O)O

Atoms in the order of the SMILES: C17, C19, O4, C9, O7, C11, C6, B3, O13, O5

atom x y z
H1 -0.811 3.709 -1.022
C2 -0.225 3.569 -0.124
C3 -0.898 1.190 -0.007
H4 0.630 -0.084 0.552
Cl5 -2.262 0.841 1.219
O6 1.990 -1.763 0.565
H7 0.406 2.254 1.396
C8 0.889 -2.671 0.474
H9 -1.444 1.393 -0.923
H10 0.316 4.422 0.258
H11 -0.522 -3.091 -1.195
C12 -0.527 -1.051 -0.813
C13 -0.173 2.391 0.490
H14 2.391 -1.711 -0.306
H15 0.427 -2.644 1.462
C16 -0.105 -2.301 -0.588
H17 -1.277 -0.852 -1.568
H18 1.249 -3.688 0.310
N19 -0.050 0.086 -0.176

Bonds of each atom but hydrogen, with their lengths:
C2: H1 1.081, H10 1.080, C13 1.329
C3: Cl5 1.867, H9 1.086, C13 1.488, N19 1.402
Cl5: C3 1.867
O6: C8 1.430, H14 0.960
C8: O6 1.430, H15 1.091, C16 1.501, H18 1.091
C12: C16 1.338, H17 1.083, N19 1.388
C13: C2 1.329, C3 1.488, H7 1.084
C16: C8 1.501, H11 1.080, C12 1.338
N19: C3 1.402, H4 1.011, C12 1.388

Double bonds: C2=C13, C12=C16

C3 [C@H]: H9, Cl5, N19 anticlockwise seen from C13
C12=C16 Z: N19 and C8 on the same side

SMILES: C=C[C@H](Cl)N/C=C\CO

Atoms in the order of the SMILES: C2, C13, C3, Cl5, N19, C12, C16, C8, O6

atom x y z
C1 -1.959 1.616 -1.845
H2 0.593 1.446 -1.241
C3 -5.596 0.892 -1.632
N4 -6.736 0.930 -1.839
C5 -3.680 -0.022 -0.406
C6 0.681 -0.064 0.172
C7 2.150 0.049 0.266
C8 -1.437 0.752 -0.879
Si9 4.516 -2.134 2.580
C10 -2.320 -0.065 -0.161
H11 4.110 -3.458 2.076
H12 0.207 -0.811 0.790
O13 2.635 -0.842 1.154
C14 0.008 0.739 -0.662
H15 4.369 0.186 1.650
C16 -3.322 1.669 -2.099
O17 2.841 0.819 -0.353
H18 -1.286 2.253 -2.402
H19 -4.358 -0.655 0.148
C20 -4.187 0.847 -1.378
H21 -3.718 2.340 -2.847
H22 3.837 -1.858 3.858
H23 4.549 -0.982 0.358
H24 5.978 -2.099 2.773
C25 4.068 -0.810 1.322
H26 -1.943 -0.738 0.596

Bonds of each atom but hydrogen, with their lengths:
C1: C8 1.397, C16 1.387, H18 1.081
C3: N4 1.159, C20 1.432
N4: C3 1.159
C5: C10 1.383, H19 1.080, C20 1.399
C6: C7 1.476, H12 1.079, C14 1.339
C7: C6 1.476, O13 1.348, O17 1.206
C8: C1 1.397, C10 1.401, C14 1.461
Si9: H11 1.474, H22 1.473, H24 1.475, C25 1.880
C10: C5 1.383, C8 1.401, H26 1.081
O13: C7 1.348, C25 1.443
C14: H2 1.085, C6 1.339, C8 1.461
C16: C1 1.387, C20 1.394, H21 1.080
O17: C7 1.206
C20: C3 1.432, C5 1.399, C16 1.394
C25: Si9 1.880, O13 1.443, H15 1.091, H23 1.091

Double bonds: C6=C14, C7=O17
Triple bond: C3#N4
Aromatic bonds: C1:C8, C1:C16, C5:C10, C5:C20, C8:C10, C16:C20

C14=C6 E: C8 and C7 on opposite sides

SMILES: N#Cc1ccc(/C=C/C(=O)OC[SiH3])cc1

Atoms in the order of the SMILES: N4, C3, C20, C16, C1, C8, C14, C6, C7, O17, O13, C25, Si9, C10, C5

atom x y z
H1 -0.848 2.815 -1.793
C2 -0.552 -2.293 -1.134
H3 0.893 -2.926 1.005
H4 0.752 -0.807 2.343
O5 -0.568 0.993 1.929
H6 -0.800 3.202 0.658
C7 1.044 -1.948 0.532
H8 1.807 -2.062 -0.248
H9 -1.472 -1.872 -1.530
C10 0.225 1.415 1.126
H11 0.169 1.395 -1.614
C12 -0.062 2.553 0.189
N13 -1.791 1.136 -1.011
H14 0.213 -2.284 -1.916
H15 2.432 -1.294 2.035
H16 -2.540 1.641 -0.556
O17 -0.160 -1.494 -0.039
H18 -0.728 -3.327 -0.825
C19 -0.615 1.979 -1.134
S20 1.824 0.667 0.842
C21 1.508 -0.952 1.574
H22 -1.579 0.341 -0.418
H23 0.849 3.120 -0.012

Bonds of each atom but hydrogen, with their lengths:
C2: H9 1.086, H14 1.094, O17 1.411, H18 1.093
O5: C10 1.205
C7: H3 1.097, H8 1.097, O17 1.408, C21 1.514
C10: O5 1.205, C12 1.502, S20 1.788
C12: H6 1.089, C10 1.502, C19 1.545, H23 1.092
N13: H16 1.011, C19 1.452, H22 1.014
O17: C2 1.411, C7 1.408
C19: H1 1.090, H11 1.089, C12 1.545, N13 1.452
S20: C10 1.788, C21 1.805
C21: H4 1.088, C7 1.514, H15 1.088, S20 1.805

Double bond: O5=C10

SMILES: COCCSC(=O)CCN

Atoms in the order of the SMILES: C2, O17, C7, C21, S20, C10, O5, C12, C19, N13

atom x y z
C1 -1.404 -0.042 -0.311
H2 -1.589 -0.731 -1.138
H3 -0.978 -1.401 2.707
O4 1.693 1.644 0.256
O5 0.943 -0.266 -0.682
H6 -1.336 0.869 -2.848
H7 2.163 -1.996 0.651
H8 1.442 -3.184 1.737
H9 -2.195 -0.185 0.428
C10 -0.072 -0.415 0.332
H11 3.078 -0.082 -2.010
C12 1.723 0.828 -0.629
H13 -0.643 2.427 0.885
C14 -1.393 1.658 -2.108
H15 -2.074 -2.064 1.491
C16 0.001 -1.853 0.829
C17 -1.063 -2.121 1.891
C18 -1.524 2.450 0.242
H19 -2.403 2.306 0.873
H20 1.594 -1.503 2.247
H21 -0.928 -3.117 2.311
H22 -1.415 2.678 -2.465
C23 1.385 -2.151 1.395
H24 -1.583 3.436 -0.213
H25 -0.180 -2.508 -0.028
C26 -1.444 1.379 -0.804
C27 2.624 0.889 -1.827
H28 3.385 1.644 -1.668
H29 0.164 0.267 1.151
H30 2.025 1.149 -2.697

Bonds of each atom but hydrogen, with their lengths:
C1: H2 1.092, H9 1.092, C10 1.525, C26 1.505
O4: C12 1.204
O5: C10 1.442, C12 1.345
C10: C1 1.525, O5 1.442, C16 1.523, H29 1.092
C12: O4 1.204, O5 1.345, C27 1.500
C14: H6 1.083, H22 1.081, C26 1.334
C16: C10 1.523, C17 1.527, C23 1.525, H25 1.094
C17: H3 1.092, H15 1.089, C16 1.527, H21 1.089
C18: H13 1.091, H19 1.092, H24 1.088, C26 1.499
C23: H7 1.088, H8 1.090, C16 1.525, H20 1.091
C26: C1 1.505, C14 1.334, C18 1.499
C27: H11 1.087, C12 1.500, H28 1.084, H30 1.088

Double bonds: O4=C12, C14=C26

C10 [C@H]: H29, O5, C16 anticlockwise seen from C1

SMILES: C=C(C)C[C@H](OC(C)=O)C(C)C

Atoms in the order of the SMILES: C14, C26, C18, C1, C10, O5, C12, C27, O4, C16, C23, C17